Distorted molecules, computed positions (nm) and forces (kJ/mol/nm, ±9). Atoms in the order of the SMILES, hydrogens last

CC(=O)C[C@H]1CCN=N1:

Energy above the relaxed shape: 30.2 kJ/mol

19
positions, forces
C 0.0689 0.3017 -0.0496 -9 8 -11
C 0.0148 0.1630 -0.0729 19 8 14
O -0.0027 0.1188 -0.1843 -8 -6 -27
C -0.0175 0.0821 0.0508 -66 6 36
C -0.0706 -0.0558 0.0189 -109 403 -69
C 0.0303 -0.1565 -0.0346 -398 926 -485
C -0.0239 -0.2779 0.0303 3628 -3260 1803
N -0.0949 -0.2387 0.1514 -510 409 -387
N -0.1237 -0.1186 0.1434 -68 548 483
H -0.0043 0.3609 0.0053 4 0 2
H 0.1590 0.2971 0.0116 4 -3 2
H 0.0909 0.3493 -0.1446 1 -6 8
H 0.0726 0.0753 0.1125 -5 -1 6
H -0.0904 0.1376 0.1104 17 2 -11
H -0.1564 -0.0462 -0.0482 6 2 -12
H 0.0292 -0.1622 -0.1430 4 73 -24
H 0.1310 -0.1298 -0.0025 -44 -178 104
H -0.0839 -0.3439 -0.0275 -793 -236 -612
H 0.0635 -0.3498 0.0689 -1674 1309 -823

C#CC/N=C\[N+](=O)[O-]:

Energy above the relaxed shape: 72.3 kJ/mol

12
positions, forces
C -0.1236 -0.0101 -0.2970 20 15 27
C -0.0679 0.0132 -0.1929 13 -69 7
C -0.0021 0.0440 -0.0660 97 -64 460
N 0.0432 -0.0792 -0.0023 1069 -2014 3385
C 0.0704 -0.1014 0.1254 -3268 9110 -7044
N 0.0514 0.0171 0.2228 624 -1248 260
O 0.0648 0.1335 0.1885 -106 -540 -214
O 0.0260 -0.0226 0.3354 -207 237 359
H -0.1721 -0.0313 -0.3890 -7 4 -9
H -0.0691 0.1016 -0.0024 -14 39 34
H 0.0855 0.1065 -0.0838 11 0 27
H 0.0972 -0.1827 0.1669 1768 -5469 2709

c1ccc([C@H]2COO2)cc1:

Energy above the relaxed shape: 44.0 kJ/mol

18
positions, forces
C 0.1827 -0.1613 0.1094 -69 1785 -399
C 0.2019 -0.0213 0.0942 -2509 -2624 -560
C 0.1026 0.0511 0.0305 -225 867 -969
C -0.0091 -0.0075 -0.0292 280 -2418 447
C -0.1130 0.0710 -0.1024 367 -1225 -681
C -0.1899 0.1750 -0.0297 2267 1992 1315
O -0.1590 0.2676 -0.1381 -561 323 235
O -0.0539 0.1751 -0.1860 -123 -494 209
C -0.0202 -0.1519 -0.0171 -642 2922 -558
C 0.0715 -0.2222 0.0533 691 -2397 863
H 0.2536 -0.2176 0.1634 619 -550 421
H 0.2832 0.0245 0.1352 1971 1127 900
H 0.1163 0.1571 0.0120 17 31 257
H -0.1793 0.0045 -0.1633 572 428 348
H -0.1351 0.2112 0.0661 -935 -648 -1376
H -0.2931 0.1666 -0.0135 -1322 -270 137
H -0.1040 -0.2004 -0.0607 -551 -332 -341
H 0.0587 -0.3341 0.0670 152 1485 -249

CSC[C@H](CO)CCO:

Energy above the relaxed shape: 914.1 kJ/mol

23
positions, forces
C -0.0163 0.3166 0.1014 591 -10412 -11843
S 0.1231 0.1955 0.0271 3061 6523 4869
C 0.0479 0.0913 -0.0650 -1832 -4299 -2958
C -0.0647 0.0146 0.0031 2892 -4214 411
C -0.0165 -0.0480 0.1462 -1339 -367 -5969
O 0.1061 -0.0947 0.1373 8843 790 -586
C -0.0815 -0.1117 -0.1006 -2821 653 5154
C 0.0029 -0.2298 -0.1312 1755 6710 -6971
O 0.0417 -0.2890 -0.0286 -1854 -9014 1111
H 0.0212 0.3873 0.1263 7854 14196 6195
H -0.0733 0.2639 0.1465 -6428 -5761 6412
H -0.0626 0.3379 0.0115 -1128 626 -1854
H 0.1465 0.0327 -0.1098 -2779 509 985
H -0.0087 0.1246 -0.1480 211 1079 -1506
H -0.1577 0.0683 0.0281 260 -37 -978
H -0.0107 0.0313 0.2012 -1180 3956 4440
H -0.0659 -0.1397 0.1567 -2081 -490 1301
H 0.1939 -0.0117 0.1309 -4326 -3068 261
H -0.1666 -0.1524 -0.0416 -259 -468 -1039
H -0.1164 -0.0676 -0.1828 -1521 1393 -3497
H 0.1055 -0.1826 -0.1817 -1969 -830 57
H -0.0579 -0.2698 -0.2286 1529 -660 2718
H 0.0850 -0.2530 0.0392 2523 3184 3287